Reaction enthalpies from bond strengths, computed (gas phase, 298.15 K, bond dissociation enthalpies in kJ/mol, from a machine-learned potential, ±2 kJ/mol):

c1ccc(CC2CCCCO2)cc1 + N → Nc1ccccc1 + CC1CCCCO1; broken C-C in c1ccc(CC2CCCCO2)cc1 435.7, N-H in N 448.6; formed C-N in Nc1ccccc1 434.9, C-H in CC1CCCCO1 430.0; ΔH 884.3 - 864.9 = 19.4 kJ/mol

BrC1CCOC1 + CCl → C + ClC1CC(Br)CO1; broken H-C in BrC1CCOC1 395.0, C-Cl in CCl 349.7; formed H-C in C 438.0, C-Cl in ClC1CC(Br)CO1 347.1; ΔH 744.7 - 785.1 = -40.4 kJ/mol